Computed heats of reaction (isolated molecules, 298.15 K, ±0.6 kcal/mol):

| reaction | reaction enthalpy (kcal/mol) |
| --- | --- |
| CCCC(O)CN -> CCCC=CN + O | 8.6 |
| CCCC(O)CN + C -> CCCC(C)O + CN | 7.2 |
| C[Si](C)(C)CN=C=S + ClCl -> C[Si](C)(CCl)CN=C=S + Cl | -25.3 |
| C[Si](C)(C)CN=C=S + ClCl -> C[Si](C)(C)C(Cl)N=C=S + Cl | -27.6 |
| O=C(O)CCC(=O)F + ClCl -> O=C(F)CC(Cl)C(=O)O + Cl | -24.1 |
| O=C(O)CCC(=O)F + CN -> CNC(=O)CCC(=O)F + O | -7.1 |
| CCC1C(=O)OCC1F + ClCl -> CCC1(Cl)C(=O)OCC1F + Cl | -27.8 |
| CCC1C(=O)OCC1F + ClCl -> CCC1C(=O)OCC1(F)Cl + Cl | -29.5 |